## Calculated geometry (gas phase, Å, at the energy minimum)

### [SiH3]/C=C/C=C\C=C\C1CC1, C9H14Si

Rotational constants (GHz): 2.193, 0.356, 0.314

24
C9H14Si
Si -3.79 -2.66 -0.06
C -3.44 -0.88 0.28
C -2.21 -0.34 0.16
C -1.92 1.06 0.42
C -0.71 1.65 0.30
C 0.53 1.01 -0.11
C 1.69 1.67 -0.21
C 2.99 1.09 -0.59
C 3.23 -0.39 -0.56
C 3.87 0.48 0.48
H -4.74 -2.81 -1.18
H -2.52 -3.33 -0.41
H -4.38 -3.33 1.12
H -4.25 -0.21 0.58
H -1.39 -0.98 -0.14
H -2.76 1.67 0.73
H -0.63 2.71 0.52
H 0.50 -0.05 -0.35
H 1.69 2.74 0.02
H 3.52 1.64 -1.35
H 3.86 -0.81 -1.33
H 2.43 -1.03 -0.24
H 4.94 0.66 0.42
H 3.46 0.44 1.48

### N#C[C@H]1N[C@H]2CC[C@H](O)C[C@@H]2[C@H]1[C@H](N)C(F)(F)F, C11H16F3N3O

Rotational constants (GHz): 0.533, 0.350, 0.237

34
C11H16F3N3O
N 3.02 -3.20 -1.07
C 2.20 -2.40 -1.22
C 1.21 -1.33 -1.40
N -0.17 -1.83 -1.33
C -0.90 -0.58 -1.15
C -2.36 -0.67 -0.78
C -2.90 0.76 -0.67
C -2.08 1.64 0.28
O -2.52 2.99 0.24
C -0.60 1.64 -0.06
C -0.12 0.20 -0.09
C 1.35 -0.11 -0.41
C 2.20 -0.49 0.80
N 1.61 -1.59 1.54
C 2.49 0.71 1.70
F 3.42 0.40 2.61
F 1.40 1.10 2.37
F 2.94 1.76 1.01
H 1.35 -0.95 -2.42
H -0.24 -2.38 -0.47
H -0.82 -0.04 -2.10
H -2.47 -1.19 0.17
H -2.92 -1.23 -1.53
H -2.88 1.23 -1.66
H -3.94 0.75 -0.35
H -2.19 1.24 1.30
H -3.46 3.01 0.47
H -0.46 2.11 -1.04
H -0.07 2.25 0.67
H -0.37 -0.26 0.87
H 1.82 0.72 -0.94
H 3.18 -0.81 0.44
H 0.99 -1.26 2.26
H 2.32 -2.16 1.97

### N#C[C@H]1N[C@H]2CC[C@@H](O)C[C@H]2[C@@H]1[C@@H](N)C(F)(F)F, C11H16F3N3O

Rotational constants (GHz): 0.726, 0.257, 0.228

34
C11H16F3N3O
N 2.01 3.42 1.03
C 1.59 2.57 0.38
C 1.06 1.48 -0.46
N 1.84 0.26 -0.27
C 0.98 -0.78 -0.83
C 1.52 -2.19 -0.63
C 1.46 -2.64 0.83
C 0.05 -2.50 1.36
O -0.06 -2.90 2.72
C -0.37 -1.05 1.31
C -0.34 -0.48 -0.11
C -0.39 1.06 -0.08
C -1.48 1.62 -1.00
N -2.76 1.08 -0.59
C -1.51 3.15 -1.03
F -2.53 3.58 -1.79
F -0.40 3.68 -1.54
F -1.68 3.66 0.19
H 1.08 1.82 -1.50
H 2.73 0.32 -0.75
H 0.82 -0.62 -1.91
H 2.54 -2.24 -1.01
H 0.92 -2.87 -1.24
H 1.79 -3.68 0.90
H 2.13 -2.03 1.44
H -0.63 -3.10 0.74
H 0.26 -3.81 2.79
H 0.32 -0.48 1.94
H -1.37 -0.93 1.72
H -1.19 -0.87 -0.68
H -0.61 1.40 0.93
H -1.29 1.31 -2.03
H -2.98 1.37 0.36
H -3.50 1.41 -1.18

### O=C(CCO)O/N=C\c1ccc([N+](=O)[O-])cc1, C10H10N2O5

Rotational constants (GHz): 1.181, 0.167, 0.148

27
C10H10N2O5
O 2.02 3.06 0.91
C 1.37 2.10 1.19
C 1.07 1.61 2.58
C 1.85 2.41 3.62
O 1.46 3.76 3.64
O 0.76 1.28 0.28
N 0.96 1.70 -1.04
C 0.44 0.90 -1.89
C -0.31 -0.36 -1.75
C -0.44 -1.12 -2.92
C -1.13 -2.32 -2.93
C -1.70 -2.75 -1.74
N -2.44 -4.02 -1.73
O -2.51 -4.64 -2.78
O -2.92 -4.39 -0.67
C -1.62 -2.02 -0.57
C -0.92 -0.82 -0.57
H 1.32 0.55 2.64
H -0.00 1.71 2.76
H 2.92 2.31 3.44
H 1.63 2.01 4.61
H 1.74 4.14 2.80
H 0.62 1.22 -2.90
H 0.01 -0.76 -3.84
H -1.23 -2.92 -3.82
H -2.09 -2.39 0.33
H -0.85 -0.25 0.34

### C[C@H](c1nnsn1)[C@]1(C)[C@H](Cl)CSC[C@@H]1O[C@H](NN)OC(F)(F)F, C11H17ClF3N5O2S2

Rotational constants (GHz): 0.212, 0.175, 0.128

41
C11H17ClF3N5O2S2
C -2.37 2.18 -1.18
C -0.99 1.67 -0.76
C -0.38 1.01 -1.97
N -1.00 -0.03 -2.61
N -0.33 -0.45 -3.62
S 1.05 0.47 -3.77
N 0.76 1.42 -2.49
C -0.96 0.75 0.50
C -1.97 -0.40 0.41
C -1.20 1.53 1.82
Cl -2.89 2.11 2.04
C -0.27 2.71 2.06
S 1.43 2.16 2.28
C 1.59 1.13 0.81
C 0.45 0.12 0.70
O 0.74 -0.77 -0.38
C 1.33 -1.97 0.01
N 1.98 -2.59 -1.09
N 3.11 -1.79 -1.45
O 0.26 -2.83 0.42
C 0.50 -3.59 1.50
F 1.58 -4.36 1.38
F 0.67 -2.85 2.61
F -0.55 -4.37 1.69
H -2.82 2.80 -0.42
H -2.27 2.77 -2.09
H -3.05 1.35 -1.39
H -0.36 2.53 -0.57
H -2.99 -0.01 0.38
H -1.88 -1.03 1.30
H -1.79 -1.01 -0.47
H -1.07 0.82 2.63
H -0.54 3.19 3.00
H -0.36 3.45 1.28
H 2.53 0.59 0.92
H 1.66 1.73 -0.10
H 0.40 -0.45 1.63
H 2.04 -1.83 0.82
H 1.32 -2.69 -1.85
H 3.78 -2.40 -1.89
H 2.85 -1.06 -2.10